Enthalpies of homolysis of O=CCO[SiH2]CCO (computed, gas phase, 298.15 K, machine-learned potential, ±0.5 kcal/mol)

bond: radicals formed; enthalpy of homolysis (kcal/mol)
- C-C: formyl radical ([CH]=O) + [CH2]O[SiH2]CCO; 80.8
- C-O: [CH2]C=O + [O][SiH2]CCO; 88.1
- O-Si: [O]CC=O + OCC[SiH2]; 118.2
- C-Si: O=CCO[SiH2] + [CH2]CO; 91.1
- C-C: [CH2][SiH2]OCC=O + [CH2]O; 85.4
- C-O: [CH2]C[SiH2]OCC=O + hydroxyl radical ([OH]); 93.3
- C-H: O=[C]CO[SiH2]CCO + hydrogen atom ([H]); 90.4
- C-H: O=C[CH]O[SiH2]CCO + hydrogen atom ([H]); 80.2
- Si-H: O=CCO[SiH]CCO + hydrogen atom ([H]); 93.8
- C-H: O=CCO[SiH2][CH]CO + hydrogen atom ([H]); 95.5
- C-H: O=CCO[SiH2]C[CH]O + hydrogen atom ([H]); 95.6
- O-H: [O]CC[SiH2]OCC=O + hydrogen atom ([H]); 106.4